**Geometry and vibrations (computed, gas phase, Å, at the energy minimum)**

C/C(=C\C(C)C)C1CC1, C9H16

Vibrational wavenumbers, cm⁻¹: 24, 71, 92, 138, 155, 228, 233, 251, 266, 344, 400, 454, 487, 501, 552, 756, 799, 831, 856, 890, 917, 929, 938, 973, 974, 1034, 1049, 1051, 1081, 1092, 1135, 1136, 1165, 1203, 1209, 1216, 1246, 1319, 1344, 1387, 1399, 1412, 1416, 1429, 1470, 1490, 1494, 1496, 1496, 1508, 1515, 1516, 1727, 3026, 3028, 3030, 3062, 3084, 3097, 3104, 3113, 3115, 3124, 3134, 3141, 3144, 3153, 3229, 3244
Zero-point energy: 142.8 kcal/mol
Entropy at 298.15 K (vibrations below 60 cm^-1 counted as 60): 426.6 J/(mol K)
Rotational constants (GHz): 2.711, 0.858, 0.784

25
C9H16
H -0.0572 0.0220 1.3892
H -0.3831 0.6748 -2.3160
H 2.3893 1.4651 0.1884
H 1.8854 3.1273 0.5217
H -0.8481 2.4730 1.8519
C 1.6292 2.0781 0.6711
H -0.7463 -3.3490 1.5994
C -0.4424 -0.5983 -0.5553
H 1.6629 1.8741 1.7429
H -1.6088 -0.5912 -2.3457
H -1.7036 -2.3630 -0.4492
C -0.8055 2.6692 0.7789
H -0.5583 3.7221 0.6394
C 0.3762 -3.0373 -0.2970
H -1.7969 2.4887 0.3657
C 0.2389 1.7716 0.1164
C -0.7195 -2.0086 -0.1640
C -0.1356 -2.6401 1.0616
H 0.2443 1.9843 -0.9530
H 0.1236 -4.0154 -0.6772
C -0.0988 0.3283 0.3468
H 0.5178 -2.0437 1.6792
H 1.3529 -2.6701 -0.5770
H 0.0750 -1.0101 -2.5890
C -0.5915 -0.3516 -2.0294

C/C(=C/C1CC1)C1CC1, C9H14

Vibrational wavenumbers, cm⁻¹: 44, 87, 140, 148, 197, 233, 246, 338, 390, 435, 542, 565, 731, 784, 804, 826, 833, 864, 883, 926, 927, 942, 983, 1044, 1050, 1055, 1061, 1074, 1083, 1106, 1131, 1141, 1158, 1204, 1209, 1222, 1223, 1250, 1326, 1390, 1416, 1440, 1472, 1473, 1486, 1500, 1512, 1516, 1720, 3025, 3083, 3116, 3121, 3133, 3142, 3143, 3146, 3149, 3202, 3228, 3230, 3242, 3243
Zero-point energy: 129.1 kcal/mol
Entropy at 298.15 K (vibrations below 60 cm^-1 counted as 60): 402.2 J/(mol K)
Rotational constants (GHz): 2.671, 1.036, 0.820

23
C9H14
C 0.9917 1.0744 -0.6560
C 0.0577 -0.8261 0.7115
H -1.1669 0.3002 2.1201
H -0.5787 -2.8631 0.9653
C -2.0604 0.5954 0.1297
H -1.7462 0.5791 -0.9026
H -2.5512 1.5038 0.4452
H 1.1789 -2.6463 0.9751
H 0.2053 -2.1746 2.3723
C 0.9895 -0.2833 -0.0837
H 1.8564 -0.8900 -0.3347
C 1.3985 1.2493 -2.1012
H 1.6611 0.3543 -2.6454
C -2.5232 -0.7045 0.7231
H 0.2342 1.7496 -0.2904
H -2.5075 -1.5709 0.0785
H 3.2039 1.1067 -0.8221
C 0.2321 -2.2048 1.2810
H 2.4356 2.7577 -0.8441
C 2.3192 1.6977 -1.0083
H -3.3255 -0.6852 1.4443
C -1.1908 -0.1224 1.1221
H 0.8863 2.0029 -2.6797

C/C(=C\C1CC1)C1CC1, C9H14

Vibrational wavenumbers, cm⁻¹: 52, 78, 106, 135, 142, 239, 269, 337, 418, 476, 491, 546, 753, 781, 804, 825, 831, 870, 878, 921, 927, 941, 980, 1034, 1048, 1049, 1052, 1074, 1081, 1095, 1127, 1135, 1182, 1203, 1204, 1221, 1226, 1252, 1327, 1412, 1416, 1428, 1470, 1474, 1489, 1497, 1512, 1514, 1729, 3030, 3084, 3131, 3133, 3140, 3141, 3142, 3147, 3152, 3195, 3229, 3229, 3242, 3243
Zero-point energy: 129.1 kcal/mol
Entropy at 298.15 K (vibrations below 60 cm^-1 counted as 60): 408.0 J/(mol K)
Rotational constants (GHz): 3.160, 0.861, 0.749

23
C9H14
H 2.7448 2.4983 -1.3156
H 2.7648 0.1912 -2.3432
H -0.1089 -1.0378 -0.9140
H -2.4277 -2.8054 1.4802
C -2.7293 -1.2887 -0.1145
C 0.6215 0.3780 0.4234
C -0.2880 -0.5198 0.0240
H -2.6192 -1.2312 -1.1873
H 2.7682 0.4763 0.1106
H 0.9458 0.2095 -2.3736
C -1.9700 -2.3556 0.6126
H 1.4035 0.9316 2.3368
H -1.7403 -0.4293 1.6570
C -1.5258 -0.9159 0.7181
C 1.8425 1.9080 -1.2675
C 0.5435 1.1587 1.7035
H 0.9202 2.4668 -1.3307
H -1.3455 -3.0168 0.0303
H -3.7030 -1.0130 0.2601
C 1.8507 0.5341 -1.8833
C 1.8298 0.6795 -0.3927
H -0.3579 0.9529 2.2737
H 0.5805 2.2286 1.4922

C/C(=C/C1CCC1)C1CC1, C10H16

Vibrational wavenumbers, cm⁻¹: 40, 83, 110, 113, 177, 199, 243, 263, 330, 408, 422, 515, 566, 651, 735, 787, 801, 812, 826, 875, 913, 931, 937, 943, 958, 991, 1037, 1038, 1053, 1057, 1083, 1095, 1128, 1132, 1159, 1201, 1206, 1215, 1229, 1255, 1257, 1264, 1271, 1290, 1328, 1376, 1415, 1435, 1471, 1482, 1486, 1491, 1498, 1515, 1517, 1714, 3025, 3050, 3054, 3066, 3085, 3090, 3108, 3112, 3116, 3122, 3131, 3131, 3142, 3148, 3228, 3242
Zero-point energy: 147.5 kcal/mol
Entropy at 298.15 K (vibrations below 60 cm^-1 counted as 60): 422.3 J/(mol K)
Rotational constants (GHz): 2.343, 0.772, 0.647

26
C10H16
C 0.7006 0.1065 0.7053
H -0.1140 0.7989 -1.1459
C 1.9015 1.5986 -1.0614
C -1.7967 0.0178 0.7901
H -2.3077 0.9482 1.0123
H 1.0072 -1.1082 -2.2986
H -1.3787 -1.1897 -1.0174
H 2.3634 -0.9888 -1.1584
H -3.7395 -1.0626 0.9845
H 1.5665 2.6314 -1.1299
H -0.9605 0.3159 3.4226
H 0.6074 -0.4786 3.2331
H -2.8343 -0.1062 -1.1749
C -0.4107 -0.4350 2.8511
C -0.4346 -0.0991 1.3872
C 0.8455 0.5168 -0.7161
H -0.8976 -1.3924 3.0409
H 1.5743 1.1770 -3.1815
C -2.1528 -0.6262 -0.5188
C 1.5995 -0.4236 -1.6938
H 3.2350 0.7805 -2.7036
H 2.7432 1.5401 -0.3702
H -2.2663 -2.1283 1.1023
C 2.2032 0.8280 -2.3638
H 1.6381 -0.0255 1.2418
C -2.6918 -1.1952 0.7629

C/C(=C/[C@H]1CO1)C1CC1, C8H12O

Vibrational wavenumbers, cm⁻¹: 40, 94, 140, 158, 194, 239, 252, 349, 406, 457, 543, 580, 738, 804, 816, 829, 871, 882, 931, 941, 971, 1039, 1057, 1060, 1091, 1099, 1111, 1132, 1144, 1163, 1181, 1209, 1221, 1238, 1281, 1322, 1404, 1418, 1447, 1473, 1486, 1499, 1516, 1528, 1720, 3029, 3091, 3104, 3127, 3135, 3143, 3147, 3149, 3181, 3200, 3230, 3243
Zero-point energy: 114.2 kcal/mol
Entropy at 298.15 K (vibrations below 60 cm^-1 counted as 60): 398.0 J/(mol K)
Rotational constants (GHz): 2.726, 1.045, 0.824

21
C8H12O
H -0.5385 0.9297 -1.9079
C -0.6090 -0.5435 0.8675
H 1.8354 0.9971 0.0753
H -0.1686 1.5842 1.1298
C 1.5296 0.2053 -1.9660
O 0.2462 0.5252 2.9210
H 0.2293 -2.3565 -1.6345
C -0.3603 -0.6726 -0.4425
H 1.4116 2.2746 -1.1525
C 1.3865 1.2307 -0.8782
C -0.6669 -1.9542 -1.1612
C -0.4408 0.6835 1.6620
H 1.6505 0.5447 -2.9831
H -1.3912 -1.7763 -1.9586
H -1.3858 1.8338 3.2933
C -1.1434 0.8403 2.9376
H -1.7886 0.0410 3.2818
C 0.1953 0.4163 -1.2972
H -1.0753 -2.7039 -0.4867
H -0.9829 -1.4012 1.4171
H 2.0666 -0.6984 -1.7171

C/C(=C/S)C1CC1, C6H10S

Vibrational wavenumbers, cm⁻¹: 60, 144, 154, 199, 233, 253, 291, 361, 519, 539, 703, 795, 813, 830, 839, 930, 940, 987, 1046, 1054, 1060, 1085, 1112, 1128, 1189, 1204, 1228, 1312, 1414, 1420, 1473, 1485, 1495, 1515, 1676, 2722, 3027, 3088, 3122, 3130, 3144, 3152, 3187, 3231, 3246
Zero-point energy: 89.4 kcal/mol
Entropy at 298.15 K (vibrations below 60 cm^-1 counted as 60): 376.0 J/(mol K)
Rotational constants (GHz): 2.979, 1.728, 1.156

17
C6H10S
H 0.6471 0.3194 -2.7176
H 1.1371 -0.9584 2.1113
C -1.5474 -0.6032 0.4421
H 1.1677 -1.2052 -0.8298
H 2.5417 0.8311 -1.1201
H -0.4792 1.2761 -1.6542
C 0.4036 0.6590 -1.7226
C -0.2415 -0.3510 0.5911
H -0.3866 -0.3180 2.7394
C 0.6851 -0.2690 -0.5710
C 0.3618 -0.2054 1.9573
C 1.5280 0.9614 -0.7739
H -2.1980 -0.6778 1.3023
S -2.3183 -0.8589 -1.1203
H 1.3828 1.7794 -0.0837
H 0.8392 0.7686 2.0719
H -3.5232 -1.1480 -0.6223